Proton affinities (computed, isolated molecules, 298.15 K, from a machine-learned potential, ±2 kJ/mol):

CC(=O)C1CCCC1C(N)=O

ion formed	atom	proton affinity (kJ/mol)
CC(=O)C1CCCC1C(N)=[OH+]	O	932.6

CC(=O)C1CCCC1CN

ion formed	atom	proton affinity (kJ/mol)
CC(=O)C1CCCC1C[NH3+]	N	975.2

CC(=O)C1CCCC1N

ion formed	atom	proton affinity (kJ/mol)
CC(=O)C1CCCC1[NH3+]	N	957.7